Bond dissociation enthalpies (computed, gas phase, 298.15 K, from a machine-learned potential, ±2 kJ/mol)

**NC(=O)CC(=O)C=CCC(F)(F)F**

bond: radicals formed | bond dissociation enthalpy (kJ/mol)
C-F: NC(=O)CC(=O)C=CC[C](F)F + [F] (fluorine atom) | 533.5
N-H: [NH]C(=O)CC(=O)C=CCC(F)(F)F + [H] (hydrogen atom) | 481.5
C-H: NC(=O)CC(=O)[C]=CCC(F)(F)F + [H] (hydrogen atom) | 460.3
C-H: NC(=O)CC(=O)C=[C]CC(F)(F)F + [H] (hydrogen atom) | 460.0
C-C: [CH]=CC(=O)CC(N)=O + [CH2]C(F)(F)F | 431.9
C-N: [NH2] (amino radical) + O=[C]CC(=O)C=CCC(F)(F)F | 423.7
C-C: NC(=O)C[C]=O + [CH]=CCC(F)(F)F | 407.9
C-H: NC(=O)[CH]C(=O)C=CCC(F)(F)F + [H] (hydrogen atom) | 383.9
C-H: NC(=O)CC(=O)C=C[CH]C(F)(F)F + [H] (hydrogen atom) | 364.6
C-C: [CH2]C=CC(=O)CC(N)=O + F[C](F)F | 346.2
C-C: N[C]=O + [CH2]C(=O)C=CCC(F)(F)F | 342.8
C-C: [CH2]C(N)=O + O=[C]C=CCC(F)(F)F | 340.7

**NC(=O)CC(=O)C=CCC=O**

N-H: [NH]C(=O)CC(=O)C=CCC=O + [H] (hydrogen atom) | 480.2
C-H: NC(=O)CC(=O)[C]=CCC=O + [H] (hydrogen atom) | 468.9
C-H: NC(=O)CC(=O)C=[C]CC=O + [H] (hydrogen atom) | 452.7
C-N: [NH2] (amino radical) + O=[C]CC(=O)C=CCC=O | 422.4
C-C: NC(=O)C[C]=O + [CH]=CCC=O | 409.9
C-C: [CH]=CC(=O)CC(N)=O + [CH2]C=O | 392.7
C-H: NC(=O)[CH]C(=O)C=CCC=O + [H] (hydrogen atom) | 381.4
C-H: NC(=O)CC(=O)C=CC[C]=O + [H] (hydrogen atom) | 376.5
C-C: N[C]=O + [CH2]C(=O)C=CCC=O | 345.8
C-C: [CH2]C(N)=O + O=[C]C=CCC=O | 340.8
C-H: NC(=O)CC(=O)C=C[CH]C=O + [H] (hydrogen atom) | 335.5
C-C: [CH2]C=CC(=O)CC(N)=O + [CH]=O (formyl radical) | 275.0

**NC(=O)CC(=O)C=CCO**

N-H: [NH]C(=O)CC(=O)C=CCO + [H] (hydrogen atom) | 477.1
C-H: NC(=O)CC(=O)[C]=CCO + [H] (hydrogen atom) | 462.2
C-H: NC(=O)CC(=O)C=[C]CO + [H] (hydrogen atom) | 450.6
O-H: NC(=O)CC(=O)C=CC[O] + [H] (hydrogen atom) | 442.8
C-N: [NH2] (amino radical) + O=[C]CC(=O)C=CCO | 423.2
C-C: NC(=O)C[C]=O + [CH]=CCO | 410.7
C-C: [CH]=CC(=O)CC(N)=O + [CH2]O | 410.7
C-H: NC(=O)[CH]C(=O)C=CCO + [H] (hydrogen atom) | 379.2
C-C: N[C]=O + [CH2]C(=O)C=CCO | 345.0
C-C: [CH2]C(N)=O + O=[C]C=CCO | 339.8
C-O: [CH2]C=CC(=O)CC(N)=O + [OH] (hydroxyl radical) | 321.1
C-H: NC(=O)CC(=O)C=C[CH]O + [H] (hydrogen atom) | 281.9

**NC(=O)CC(=O)C=CC[N+](=O)[O-]**

N-H: [NH]C(=O)CC(=O)C=CC[N+](=O)[O-] + [H] (hydrogen atom) | 480.7
C-H: NC(=O)CC(=O)[C]=CC[N+](=O)[O-] + [H] (hydrogen atom) | 461.5
C-H: NC(=O)CC(=O)C=[C]C[N+](=O)[O-] + [H] (hydrogen atom) | 459.0
C-N: [NH2] (amino radical) + O=[C]CC(=O)C=CC[N+](=O)[O-] | 422.7
C-C: [CH]=CC(=O)CC(N)=O + [CH2][N+](=O)[O-] | 415.2
C-C: NC(=O)C[C]=O + [CH]=CC[N+](=O)[O-] | 405.0
C-H: NC(=O)[CH]C(=O)C=CC[N+](=O)[O-] + [H] (hydrogen atom) | 380.3
C-H: NC(=O)CC(=O)C=C[CH][N+](=O)[O-] + [H] (hydrogen atom) | 348.4
C-C: [CH2]C(N)=O + O=[C]C=CC[N+](=O)[O-] | 341.8
C-C: N[C]=O + [CH2]C(=O)C=CC[N+](=O)[O-] | 339.7
C-N: [CH2]C=CC(=O)CC(N)=O + O=[N+][O-] | 173.6

**NC(=O)CC=CC(=O)CC(=O)O**

N-H: [NH]C(=O)CC=CC(=O)CC(=O)O + [H] (hydrogen atom) | 477.5
O-H: NC(=O)CC=CC(=O)CC([O])=O + [H] (hydrogen atom) | 464.3
C-O: NC(=O)CC=CC(=O)C[C]=O + [OH] (hydroxyl radical) | 459.5
C-H: NC(=O)CC=[C]C(=O)CC(=O)O + [H] (hydrogen atom) | 455.3
C-H: NC(=O)C[C]=CC(=O)CC(=O)O + [H] (hydrogen atom) | 446.4
C-N: [NH2] (amino radical) + O=[C]CC=CC(=O)CC(=O)O | 423.1
C-C: [CH2]C(N)=O + [CH]=CC(=O)CC(=O)O | 418.4
C-C: [CH]=CCC(N)=O + O=[C]CC(=O)O | 417.5
C-H: NC(=O)CC=CC(=O)[CH]C(=O)O + [H] (hydrogen atom) | 388.5
C-C: [CH2]C(=O)C=CCC(N)=O + O=[C]O | 354.2
C-H: NC(=O)[CH]C=CC(=O)CC(=O)O + [H] (hydrogen atom) | 344.7
C-C: NC(=O)CC=C[C]=O + [CH2]C(=O)O | 334.4
C-C: N[C]=O + [CH2]C=CC(=O)CC(=O)O | 298.0

**NC(=O)CC=CC(=O)CC(F)(F)F**

C-F: NC(=O)CC=CC(=O)C[C](F)F + [F] (fluorine atom) | 532.1
N-H: [NH]C(=O)CC=CC(=O)CC(F)(F)F + [H] (hydrogen atom) | 478.0
C-H: NC(=O)CC=[C]C(=O)CC(F)(F)F + [H] (hydrogen atom) | 456.5
C-H: NC(=O)C[C]=CC(=O)CC(F)(F)F + [H] (hydrogen atom) | 450.0
C-N: [NH2] (amino radical) + O=[C]CC=CC(=O)CC(F)(F)F | 421.0
C-C: [CH2]C(N)=O + [CH]=CC(=O)CC(F)(F)F | 415.4
C-C: [CH]=CCC(N)=O + O=[C]CC(F)(F)F | 412.3
C-H: NC(=O)CC=CC(=O)[CH]C(F)(F)F + [H] (hydrogen atom) | 410.0
C-C: [CH2]C(=O)C=CCC(N)=O + F[C](F)F | 380.0
C-C: NC(=O)CC=C[C]=O + [CH2]C(F)(F)F | 353.5
C-H: NC(=O)[CH]C=CC(=O)CC(F)(F)F + [H] (hydrogen atom) | 344.5
C-C: N[C]=O + [CH2]C=CC(=O)CC(F)(F)F | 293.7

**NC(=O)CC=CC(=O)CC1CC1**

N-H: [NH]C(=O)CC=CC(=O)CC1CC1 + [H] (hydrogen atom) | 478.2
C-H: NC(=O)CC=CC(=O)CC1[CH]C1 + [H] (hydrogen atom) | 455.6
C-H: NC(=O)CC=[C]C(=O)CC1CC1 + [H] (hydrogen atom) | 454.6
C-H: NC(=O)C[C]=CC(=O)CC1CC1 + [H] (hydrogen atom) | 448.2
C-H: NC(=O)CC=CC(=O)C[C]1CC1 + [H] (hydrogen atom) | 447.6
C-N: [NH2] (amino radical) + O=[C]CC=CC(=O)CC1CC1 | 423.0
C-C: [CH2]C(N)=O + [CH]=CC(=O)CC1CC1 | 416.1
C-C: [CH]=CCC(N)=O + O=[C]CC1CC1 | 411.7
C-C: [CH2]C(=O)C=CCC(N)=O + [CH]1CC1 | 386.0
C-H: NC(=O)CC=CC(=O)[CH]C1CC1 + [H] (hydrogen atom) | 362.1
C-H: NC(=O)[CH]C=CC(=O)CC1CC1 + [H] (hydrogen atom) | 348.3
C-C: NC(=O)CC=C[C]=O + [CH2]C1CC1 | 345.8
C-C: N[C]=O + [CH2]C=CC(=O)CC1CC1 | 299.2

**NC(=O)CC=CC(=O)CCO**

N-H: [NH]C(=O)CC=CC(=O)CCO + [H] (hydrogen atom) | 476.4
C-H: NC(=O)CC=[C]C(=O)CCO + [H] (hydrogen atom) | 456.2
O-H: NC(=O)CC=CC(=O)CC[O] + [H] (hydrogen atom) | 450.3
C-H: NC(=O)C[C]=CC(=O)CCO + [H] (hydrogen atom) | 448.6
C-N: [NH2] (amino radical) + O=[C]CC=CC(=O)CCO | 420.4
C-C: [CH2]C(N)=O + [CH]=CC(=O)CCO | 415.6
C-C: [CH]=CCC(N)=O + O=[C]CCO | 414.8
C-O: [CH2]CC(=O)C=CCC(N)=O + [OH] (hydroxyl radical) | 400.3
C-H: NC(=O)CC=CC(=O)C[CH]O + [H] (hydrogen atom) | 397.8
C-H: NC(=O)CC=CC(=O)[CH]CO + [H] (hydrogen atom) | 389.3
C-C: NC(=O)CC=C[C]=O + [CH2]CO | 366.7
C-C: [CH2]C(=O)C=CCC(N)=O + [CH2]O | 344.5
C-H: NC(=O)[CH]C=CC(=O)CCO + [H] (hydrogen atom) | 341.5
C-C: N[C]=O + [CH2]C=CC(=O)CCO | 295.3